**Tautomers, calculated (isolated molecules, 298.15 K, ±0.03 eV)**

{"tautomer_a": "CS(=O)(=O)CC(O)=CC=Cc1ccccc1", "tautomer_b": "CS(=O)(=O)CC(=O)C=CCc1ccccc1", "delta_h_a_to_b_ev": -0.039, "delta_g_a_to_b_ev": -0.050, "b_at_equilibrium": 88}
{"tautomer_a": "CS(=O)(=O)CC(=O)CC=Cc1ccccc1", "tautomer_b": "CS(=O)(=O)CC(=O)C=CCc1ccccc1", "delta_h_a_to_b_ev": 0.017, "delta_g_a_to_b_ev": 0.029, "b_at_equilibrium": 24}
{"tautomer_a": "CS(=O)(=O)C=C(O)CC=Cc1ccccc1", "tautomer_b": "CS(=O)(=O)CC(=O)C=CCc1ccccc1", "delta_h_a_to_b_ev": -0.128, "delta_g_a_to_b_ev": -0.142, "b_at_equilibrium": ">99"}
{"tautomer_a": "CS(=O)(=O)C=C(O)C=CCc1ccccc1", "tautomer_b": "CS(=O)(=O)CC(=O)C=CCc1ccccc1", "delta_h_a_to_b_ev": -0.137, "delta_g_a_to_b_ev": -0.154, "b_at_equilibrium": ">99"}
{"tautomer_a": "CC(=O)OC1C=C(O)N(C(=O)O)CC1", "tautomer_b": "CC(=O)OC1CCN(C(=O)O)C(=O)C1", "delta_h_a_to_b_ev": -0.770, "delta_g_a_to_b_ev": -0.759, "b_at_equilibrium": ">99"}
{"tautomer_a": "C=C(O)OC1CCN(C(=O)O)C(=O)C1", "tautomer_b": "CC(=O)OC1CCN(C(=O)O)C(=O)C1", "delta_h_a_to_b_ev": -1.195, "delta_g_a_to_b_ev": -1.226, "b_at_equilibrium": ">99"}
{"tautomer_a": "C=C(O)OC1C=C(O)N(C(=O)O)CC1", "tautomer_b": "CC(=O)OC1CCN(C(=O)O)C(=O)C1", "delta_h_a_to_b_ev": -2.020, "delta_g_a_to_b_ev": -2.033, "b_at_equilibrium": ">99"}
{"tautomer_a": "C=C(O)C(=NC1CCCCC1C(=C)OC)c1nnsn1", "tautomer_b": "C=C(OC)C1CCCCC1N=C(C(C)=O)c1nnsn1", "delta_h_a_to_b_ev": -0.632, "delta_g_a_to_b_ev": -0.665, "b_at_equilibrium": ">99"}
{"tautomer_a": "CC(C)=C1C=C([N+](=O)[O-])C=CN1", "tautomer_b": "CC(C)c1cc([N+](=O)[O-])ccn1", "delta_h_a_to_b_ev": -0.840, "delta_g_a_to_b_ev": -0.797, "b_at_equilibrium": ">99"}
{"tautomer_a": "C=C(O)C1(C(=O)OC)CCc2ccnnc2C1", "tautomer_b": "COC(=O)C1(C(C)=O)CCc2ccnnc2C1", "delta_h_a_to_b_ev": -0.434, "delta_g_a_to_b_ev": -0.484, "b_at_equilibrium": ">99"}
{"tautomer_a": "C=C(O)NCN=C(O)OCF", "tautomer_b": "CC(=O)NCNC(=O)OCF", "delta_h_a_to_b_ev": -2.007, "delta_g_a_to_b_ev": -2.089, "b_at_equilibrium": ">99"}
{"tautomer_a": "CC(O)=NCN=C(O)OCF", "tautomer_b": "CC(=O)NCNC(=O)OCF", "delta_h_a_to_b_ev": -1.405, "delta_g_a_to_b_ev": -1.437, "b_at_equilibrium": ">99"}
{"tautomer_a": "CC(O)=NCNC(=O)OCF", "tautomer_b": "CC(=O)NCNC(=O)OCF", "delta_h_a_to_b_ev": -0.634, "delta_g_a_to_b_ev": -0.676, "b_at_equilibrium": ">99"}
{"tautomer_a": "C=C(O)NCNC(=O)OCF", "tautomer_b": "CC(=O)NCNC(=O)OCF", "delta_h_a_to_b_ev": -1.176, "delta_g_a_to_b_ev": -1.211, "b_at_equilibrium": ">99"}
{"tautomer_a": "CC(C)=C1NC(CN)=CO1", "tautomer_b": "CC(C)c1nc(CN)co1", "delta_h_a_to_b_ev": -1.028, "delta_g_a_to_b_ev": -1.003, "b_at_equilibrium": ">99"}
{"tautomer_a": "N#CCC1=CC(=[N+]([O-])O)C1", "tautomer_b": "N#CCC1=CC([N+](=O)[O-])C1", "delta_h_a_to_b_ev": -0.555, "delta_g_a_to_b_ev": -0.544, "b_at_equilibrium": ">99"}